Bonds broken and formed (calculated, gas phase, 298.15 K, bond dissociation enthalpies in kcal/mol, ±0.5 kcal/mol)

CN=C(CCCO)NC(C)=O + [H][H] → CN=C(N)CCCO + CC=O: ΔH 3.6 kcal/mol
  broken: N-C in CN=C(CCCO)NC(C)=O 88.7, H-H in [H][H] 104.1
  formed: N-H in CN=C(N)CCCO 100.1, C-H in CC=O 89.1

CN=C(CCF)OC + [H][H] → COC(=N)CCF + C: ΔH -20.1 kcal/mol
  broken: N-C in CN=C(CCF)OC 79.2, H-H in [H][H] 104.1
  formed: N-H in COC(=N)CCF 98.7, C-H in C 104.7